Calculated conformers (gas phase, atoms numbered as in the SMILES, hydrogens last, ±0.4 kJ/mol)

**C#Cc1cccc(/C=C/CC=O)c1**

conformer: shape | relative energy (kJ/mol)
1: C6-C7-C8-C9 16°; C8-C9-C10-C11 130°; C9-C10-C11-O12 4° | 0.00
2: C6-C7-C8-C9 172°; C8-C9-C10-C11 131°; C9-C10-C11-O12 4° | 0.79
3: C6-C7-C8-C9 174°; C8-C9-C10-C11 109°; C9-C10-C11-O12 115° | 0.82
4: C6-C7-C8-C9 172°; C8-C9-C10-C11 -115°; C9-C10-C11-O12 130° | 2.28
5: C6-C7-C8-C9 -14°; C8-C9-C10-C11 117°; C9-C10-C11-O12 -132° | 2.46

**C#Cc1cccc(/C=C\CCN)c1**

1: C6-C7-C8-C9 -41°; C8-C9-C10-C11 115°; C9-C10-C11-N12 -63°; C10-C11-N12-H24 65° | 0.00
2: C6-C7-C8-C9 141°; C8-C9-C10-C11 114°; C9-C10-C11-N12 -63°; C10-C11-N12-H24 -176° | 0.68
3: C6-C7-C8-C9 47°; C8-C9-C10-C11 119°; C9-C10-C11-N12 -65°; C10-C11-N12-H24 -60° | 4.51
4: C6-C7-C8-C9 140°; C8-C9-C10-C11 108°; C9-C10-C11-N12 179°; C10-C11-N12-H24 -57° | 5.02
5: C6-C7-C8-C9 -43°; C8-C9-C10-C11 110°; C9-C10-C11-N12 59°; C10-C11-N12-H24 171° | 6.81

**C#Cc1cccc(/C=C\CCO)c1**

1: C6-C7-C8-C9 141°; C8-C9-C10-C11 111°; C9-C10-C11-O12 -61°; C10-C11-O12-H24 59° | 0.00
2: C6-C7-C8-C9 137°; C8-C9-C10-C11 -121°; C9-C10-C11-O12 65°; C10-C11-O12-H24 -48° | 3.20
3: C6-C7-C8-C9 -44°; C8-C9-C10-C11 117°; C9-C10-C11-O12 -68°; C10-C11-O12-H24 176° | 3.97
4: C6-C7-C8-C9 141°; C8-C9-C10-C11 -139°; C9-C10-C11-O12 -65°; C10-C11-O12-H24 176° | 4.95
5: C6-C7-C8-C9 -40°; C8-C9-C10-C11 108°; C9-C10-C11-O12 -179°; C10-C11-O12-H24 -62° | 6.54

**C#Cc1cccc(/C=C/CCl)c1**

1: C6-C7-C8-C9 -15°; C8-C9-C10-Cl11 -117° | 0.00
2: C6-C7-C8-C9 -5°; C8-C9-C10-Cl11 117° | 0.03
3: C6-C7-C8-C9 171°; C8-C9-C10-Cl11 118° | 0.18
4: C6-C7-C8-C9 168°; C8-C9-C10-Cl11 0° | 3.11
5: C6-C7-C8-C9 15°; C8-C9-C10-Cl11 0° | 3.53

**C#Cc1cccc(/C=C\CCl)c1**

1: C6-C7-C8-C9 -41°; C8-C9-C10-Cl11 105° | 0.00
2: C6-C7-C8-C9 141°; C8-C9-C10-Cl11 105° | 0.49

**C#Cc1cccc(/C=C\CNC(C)=O)c1**

1: C6-C7-C8-C9 -140°; C8-C9-C10-N11 134°; C9-C10-N11-C12 83°; C10-N11-C12-C13 -176° | 0.00
2: C6-C7-C8-C9 141°; C8-C9-C10-N11 -135°; C9-C10-N11-C12 -88°; C10-N11-C12-C13 177° | 0.06
3: C6-C7-C8-C9 -41°; C8-C9-C10-N11 -38°; C9-C10-N11-C12 130°; C10-N11-C12-C13 -174° | 0.43
4: C6-C7-C8-C9 132°; C8-C9-C10-N11 112°; C9-C10-N11-C12 78°; C10-N11-C12-C13 -178° | 2.05